**Enthalpies of homolysis (calculated, isolated molecules, 298.15 K, some bonds left out, from a machine-learned potential, ±0.5 kcal/mol)**

CC(=O)C(O)C1CCC1

bond	radicals formed	enthalpy of homolysis (kcal/mol)
O-H	CC(=O)C([O])C1CCC1 + hydrogen atom, [H]	107.3
C-H	CC(=O)C(O)C1[CH]CC1 + hydrogen atom, [H]	100.8
C-H	CC(=O)C(O)C1C[CH]C1 + hydrogen atom, [H]	100.2
C-H	CC(=O)C(O)[C]1CCC1 + hydrogen atom, [H]	99.7
C-H	[CH2]C(=O)C(O)C1CCC1 + hydrogen atom, [H]	96.4
C-O	CC(=O)[CH]C1CCC1 + hydroxyl radical, [OH]	89.4
C-C	methyl radical, [CH3] + O=[C]C(O)C1CCC1	87.6
C-C	acetyl radical, C[C]=O + O[CH]C1CCC1	81.6
C-H	CC(=O)[C](O)C1CCC1 + hydrogen atom, [H]	78.7
C-C	CC(=O)[CH]O + [CH]1CCC1	73.5

CC(=O)C(O)C1CO1

bond	radicals formed	enthalpy of homolysis (kcal/mol)
O-H	CC(=O)C([O])C1CO1 + hydrogen atom, [H]	107.7
C-H	CC(=O)C(O)C1[CH]O1 + hydrogen atom, [H]	104.9
C-H	CC(=O)C(O)[C]1CO1 + hydrogen atom, [H]	103.6
C-H	[CH2]C(=O)C(O)C1CO1 + hydrogen atom, [H]	95.8
C-O	CC(=O)[CH]C1CO1 + hydroxyl radical, [OH]	88.3
C-C	methyl radical, [CH3] + O=[C]C(O)C1CO1	87.8
C-H	CC(=O)[C](O)C1CO1 + hydrogen atom, [H]	81.9
C-C	CC(=O)[CH]O + [CH]1CO1	78.0
C-C	acetyl radical, C[C]=O + O[CH]C1CO1	77.9

CC(=O)C(O)CN

bond	radicals formed	enthalpy of homolysis (kcal/mol)
O-H	CC(=O)C([O])CN + hydrogen atom, [H]	107.0
N-H	CC(=O)C(O)C[NH] + hydrogen atom, [H]	101.5
C-H	[CH2]C(=O)C(O)CN + hydrogen atom, [H]	97.2
C-H	CC(=O)C(O)[CH]N + hydrogen atom, [H]	92.2
C-O	CC(=O)[CH]CN + hydroxyl radical, [OH]	91.7
C-N	[CH2]C(O)C(C)=O + amino radical, [NH2]	88.3
C-C	methyl radical, [CH3] + NCC(O)[C]=O	87.8
C-H	CC(=O)[C](O)CN + hydrogen atom, [H]	82.5
C-C	acetyl radical, C[C]=O + NC[CH]O	80.5
C-C	CC(=O)[CH]O + [CH2]N	66.9

CC(=O)C(O)F

bond	radicals formed	enthalpy of homolysis (kcal/mol)
O-H	CC(=O)C([O])F + hydrogen atom, [H]	103.5
C-F	CC(=O)[CH]O + fluorine atom, [F]	99.5
C-H	[CH2]C(=O)C(O)F + hydrogen atom, [H]	96.1
C-O	CC(=O)[CH]F + hydroxyl radical, [OH]	95.3
C-C	methyl radical, [CH3] + O=[C]C(O)F	89.0
C-H	CC(=O)[C](O)F + hydrogen atom, [H]	85.6
C-C	acetyl radical, C[C]=O + O[CH]F	82.9

CC(=O)C(O)S(C)=O

bond	radicals formed	enthalpy of homolysis (kcal/mol)
C-H	[CH2]S(=O)C(O)C(C)=O + hydrogen atom, [H]	100.8
C-H	[CH2]C(=O)C(O)S(C)=O + hydrogen atom, [H]	96.1
C-O	CC(=O)[CH]S(C)=O + hydroxyl radical, [OH]	91.7
C-C	methyl radical, [CH3] + CS(=O)C(O)[C]=O	88.4
C-H	CC(=O)[C](O)S(C)=O + hydrogen atom, [H]	81.3
C-C	acetyl radical, C[C]=O + CS(=O)[CH]O	78.0
C-S	CC(=O)C(O)[S]=O + methyl radical, [CH3]	55.7
C-S	CC(=O)[CH]O + C[S]=O	36.1

CC(=O)C(O)[N+](=O)[O-]

bond	radicals formed	enthalpy of homolysis (kcal/mol)
O-H	CC(=O)C([O])[N+](=O)[O-] + hydrogen atom, [H]	106.9
C-H	[CH2]C(=O)C(O)[N+](=O)[O-] + hydrogen atom, [H]	95.7
C-O	CC(=O)[CH][N+](=O)[O-] + hydroxyl radical, [OH]	94.9
C-C	methyl radical, [CH3] + O=[C]C(O)[N+](=O)[O-]	90.2
C-H	CC(=O)[C](O)[N+](=O)[O-] + hydrogen atom, [H]	85.8
C-C	acetyl radical, C[C]=O + O=[N+]([O-])[CH]O	69.7
C-N	CC(=O)[CH]O + O=[N+][O-]	41.5